Bond strengths of CC(=O)c1cc(CN)n[nH]1 (computed, isolated molecules, 298.15 K, ±0.5 kcal/mol):

bond	radicals formed	bond dissociation enthalpy (kcal/mol)
C-C	methyl radical, [CH3] + NCc1cc([C]=O)[nH]n1	88.0
C-C	acetyl radical, C[C]=O + NCc1c[c][nH]n1	106.8
C-C	CC(=O)c1c[c]n[nH]1 + [CH2]N	102.0
C-N	[CH2]c1cc(C(C)=O)[nH]n1 + amino radical, [NH2]	75.7
C-H	[CH2]C(=O)c1cc(CN)n[nH]1 + hydrogen atom, [H]	96.2
C-H	CC(=O)c1[c]c(CN)n[nH]1 + hydrogen atom, [H]	120.8
C-H	CC(=O)c1cc([CH]N)n[nH]1 + hydrogen atom, [H]	83.9
N-H	CC(=O)c1cc(C[NH])n[nH]1 + hydrogen atom, [H]	100.0
N-H	CC(=O)C1=CC(CN)=N[N]1 + hydrogen atom, [H]	107.6